# Calculated isomers (gas phase, 298.15 K)

## C6H9NO3 (±0.02 eV)

isomer             relative enthalpy (eV)
C=CCC(=O)NCC(=O)O  0.016
C=COC(=O)CNC(C)=O  0.323
CC(=O)CC(=O)NCC=O  0.263
C=CCC(=O)OC(=O)CN  0.694
CC(=O)CNC(=O)CC=O  0.267
C=CCNC(=O)CC(=O)O  0.000

## C9H7NO4S (±0.03 eV)

isomer                                 relative enthalpy (eV)
O=C(O[C@@H]1CS1)c1ccccc1[N+](=O)[O-]   4.594
O=CSc1ncc([C@@H](O)c2ccoc2)o1          3.007
C#Cc1ccc(S(C)(=O)=O)c([N+](=O)[O-])c1  6.261
O=C(O)[C@@H]1C(=O)NC(=O)[C@H]1c1cccs1  0.000
O=C(S)CC(=O)c1ccc([N+](=O)[O-])cc1     3.933

## C11H21NSi (±0.01 eV)

isomer                            relative enthalpy (eV)
C=CC/C=C\N[C@@H](C=C)[Si](C)(C)C  0.000
C=CC/C=C/N[C@@H](C=C)[Si](C)(C)C  0.014

## C11H9N3O2 (±0.011 eV)

isomer                         relative enthalpy (eV)
O=C(O/C=C/c1cccnc1)c1c[nH]cn1  0.084
O=C(O/C=C\c1cccnc1)c1c[nH]cn1  0.000

## C6H5NO3 (±0.009 eV)

isomer                         relative enthalpy (eV)
N#C[C@@H]1C[C@H](C=O)C(=O)O1   0.041
N#C[C@@H]1C[C@@H](C=O)C(=O)O1  0.000

## C10H8F3NO3 (±0.012 eV)

isomer                                        relative enthalpy (eV)
O=[N+]([O-])c1ccc(/C=C\[C@@H](O)C(F)(F)F)cc1  0.090
O=[N+]([O-])c1ccc(/C=C/[C@@H](O)C(F)(F)F)cc1  0.000

## C6H10NO4P (±0.01 eV)

isomer                                  relative enthalpy (eV)
CP(C)[C@@H]1COC(=O)[C@@H]1[N+](=O)[O-]  0.045
CP(C)[C@@H]1COC(=O)[C@H]1[N+](=O)[O-]   0.000

## C16H17N3O3SSi (±0.015 eV)

isomer                                                  relative enthalpy (eV)
C#Cc1ccc(OC)c(/C(=N/c2cnsc2)[N+](=O)[O-])c1[Si](C)(C)C  0.153
C#Cc1ccc(OC)c(/C(=N\c2cnsc2)[N+](=O)[O-])c1[Si](C)(C)C  0.000